Geometry, calculated (isolated molecules, Å, at the energy minimum)

24
C9H12O3
H -2.7804 -1.1442 -0.3482
H 1.5022 4.4132 -0.3696
C 1.9543 2.6783 -1.7009
O -0.3858 0.0362 2.6390
C -0.1622 0.1459 1.4554
H 2.2208 3.0996 -2.6535
O -0.9352 -2.0492 -0.1510
H -0.6031 -3.9921 -0.5959
H -2.2784 -3.4600 -0.8568
H -1.6799 -3.7336 0.7953
C -1.2984 0.2092 0.4534
C 1.6010 3.3670 -0.5903
C 1.2578 0.1453 0.9164
H -2.0421 0.9111 0.8283
C 1.8981 1.2926 -1.3400
C -1.4063 -3.3769 -0.2016
O 1.3313 2.5148 0.4361
H -2.2749 -1.4976 1.3193
C 1.5211 1.2494 -0.0374
H 2.1081 0.4407 -1.9622
H 1.9380 0.1733 1.7664
H 1.3882 -0.7993 0.3846
C -1.9251 -1.1658 0.3358
H -0.9490 0.5419 -0.5226
SMILES: COCCC(=O)Cc1ccco1

34
C12H17O4P
C -1.5936 -2.8976 0.1772
C -2.3831 0.5038 -1.3279
H -2.1986 2.4718 -0.4305
H -0.0258 -3.2475 -2.8037
P 1.0712 1.0565 1.6350
H -0.8985 -0.9521 -3.0801
C -2.0875 -1.6091 0.0131
H -2.6518 -1.1486 0.8140
H 1.4604 2.7819 -0.0008
C -1.1032 -1.5033 -2.1722
H -1.7852 -3.4323 1.0969
O -0.0752 0.3797 2.2283
O 2.1266 0.1487 0.8962
C -0.6051 -2.7927 -2.0119
H 3.6748 2.7232 3.2776
H 3.2069 3.1024 1.6090
C -0.2561 1.7095 -0.6774
H -1.8000 1.1615 0.6647
C -0.8494 -3.4940 -0.8363
H -3.4574 0.5102 -1.1373
C -1.7179 1.4894 -0.3735
C 0.5766 2.3166 0.4325
O 1.9675 1.8186 2.6790
H 3.9019 1.5091 1.9945
H -0.4646 -4.4963 -0.7102
C 3.2704 2.3145 2.3586
O 0.2459 1.4158 -1.7404
H 1.5600 -0.6990 -0.9080
H -2.2300 0.8337 -2.3545
H -0.0051 3.0519 0.9906
H 2.4971 -1.7305 0.2041
C -1.8520 -0.8977 -1.1649
H 0.7786 -1.4019 0.5318
C 1.7024 -0.9962 0.1267
SMILES: COP(=O)(CC(=O)CCc1ccccc1)OC

28
C7H14NO5P
H -0.2483 3.7978 2.1633
H 0.6921 -0.1091 -1.5948
H -1.2753 -1.2583 0.2117
H -1.9608 -0.6195 -2.5833
O 0.6505 2.3763 1.0237
H 3.9204 0.1241 1.5891
C -1.1832 0.9582 -1.3979
P 0.6879 0.8678 0.5692
C -1.9863 -0.3223 -1.5327
H -1.0760 2.2200 2.1717
H 0.8121 1.6724 -1.6645
H -3.0152 -0.1010 -1.2556
N -1.4496 -1.4181 -0.7704
C -0.5563 2.9519 1.5591
H 0.7398 -3.8269 -0.8727
C -0.1848 -3.4529 -0.4440
H 2.4174 -0.2137 2.4827
C 0.3148 0.8294 -1.1894
H -0.0018 -3.0425 0.5471
H -1.1907 3.2823 0.7413
O 2.2263 0.5545 0.5607
C -0.7788 -2.4340 -1.3826
O -0.1629 -0.0133 1.3809
H 2.9720 1.4684 2.2682
O -0.6906 -2.5287 -2.5957
H -0.8795 -4.2868 -0.3534
C 2.9227 0.4809 1.8159
O -1.7162 2.0434 -1.4478
SMILES: COP(=O)(CC(=O)CNC(C)=O)OC

22
C5H10BrO5P
H 2.1739 -0.7863 3.0516
C 1.7781 -1.8192 -0.8678
C -2.7572 0.3695 -1.5252
H -3.1477 -0.3010 -2.2805
O -0.6395 -0.1745 -2.4313
H -1.2112 1.8579 0.0261
H -2.9831 0.0217 -0.5206
O 1.9416 -0.9100 0.2375
C -1.2685 0.5278 -1.6791
P 0.7234 -0.0181 0.6522
H 2.7098 -2.3669 -0.9457
H 1.5841 -1.2612 -1.7800
O -0.5640 -0.7008 0.7817
H 1.6016 0.6505 3.9302
C 1.3712 -0.0582 3.1435
O 1.2642 0.7042 1.9317
Br -3.6382 2.0891 -1.7415
H 0.9526 -2.4973 -0.6677
C -0.5886 1.5950 -0.8275
O 0.6983 1.1544 -0.4072
H -0.4308 2.4843 -1.4339
H 0.4300 -0.5609 3.3535
SMILES: COP(=O)(OC)OCC(=O)CBr

32
C11H15O5P
H -1.6449 4.2928 2.9172
O 0.0558 3.2782 2.2875
H 3.2715 -3.0028 -4.0729
H -0.6662 -0.8284 3.2010
H -0.4705 3.8878 4.1979
O 0.4002 1.1953 1.0943
H -0.8081 -0.2061 4.8696
H 0.8046 0.8209 -0.8564
H 2.3455 -4.1762 -2.0992
C 0.7456 -2.7791 -1.8234
C 2.3949 -2.6153 -3.5736
H -1.5371 -0.2700 -2.1396
P -0.6159 1.8722 2.0966
C 0.6505 -0.9633 -3.3954
H -2.1000 0.1081 3.6794
C -0.0573 0.8172 -0.1888
C -1.0872 -1.0772 -1.5606
C -1.0301 -0.0182 3.8252
C 0.1215 -1.6200 -2.2867
H -0.7989 1.5218 -0.5695
O -2.0024 1.8640 1.6403
H 2.1791 -0.9414 -4.8999
O -0.7885 -1.2276 0.8086
H 0.3447 -3.2872 -0.9559
C -0.6735 -0.5670 -0.1949
O -0.3458 1.2028 3.4882
C 1.8739 -3.2748 -2.4642
C -0.5888 4.2102 3.1656
H -1.8297 -1.8575 -1.4051
C 1.7817 -1.4580 -4.0377
H -0.0957 5.1641 3.0162
H 0.1711 -0.0651 -3.7637
SMILES: COP(=O)(OC)OCC(=O)Cc1ccccc1